Calculated enthalpies of isomers of C9H11NO2 (isolated molecules, 298.15 K, from a machine-learned potential, ±0.9 kJ/mol):

isomer	enthalpy above the lowest of these (kJ/mol)
Nc1ccc(/C=C/COO)cc1	0
Nc1ccc(/C=C\COO)cc1	10